**Calculated enthalpies of isomers of C12H8S (gas phase, 298.15 K, from a machine-learned potential, ±0.6 kcal/mol)**

| isomer | enthalpy above the lowest of these (kcal/mol) |
| --- | --- |
| C#Cc1cscc1-c1ccccc1 | 9.2 |
| C#Cc1ccc2cccc(S)c2c1 | 1.0 |
| C#Cc1cccc2ccc(S)cc12 | 0.0 |
| C#Cc1ccc(-c2ccccc2)s1 | 8.7 |